**Bonds broken and formed (calculated, gas phase, 298.15 K, bond dissociation enthalpies in kcal/mol, from a machine-learned potential, ±0.5 kcal/mol)**

CCOC(=O)O + chloromethane, CCl → methane, C + CC(Cl)OC(=O)O: ΔH -6.1 kcal/mol
  broken: H-C in CCOC(=O)O 98.4, C-Cl in chloromethane, CCl 83.6
  formed: H-C in methane, C 104.7, C-Cl in CC(Cl)OC(=O)O 83.4